**Calculated reaction enthalpies from bond strengths (isolated molecules, 298.15 K, bond dissociation enthalpies in kcal/mol, ±0.5 kcal/mol)**

CC(=O)OCC(F)F + ammonia (N) -> CC(=O)ON + CC(F)F: ΔH 33.8 kcal/mol
  broken: O-C in CC(=O)OCC(F)F 88.5, N-H in ammonia (N) 107.2
  formed: O-N in CC(=O)ON 57.0, C-H in CC(F)F 104.9

CC(=O)OCCN + hydrogen peroxide (OO) -> NCCOC(=O)CO + water (O): ΔH -61.1 kcal/mol
  broken: C-H in CC(=O)OCCN 98.5, O-O in hydrogen peroxide (OO) 50.1
  formed: C-O in NCCOC(=O)CO 91.1, H-O in water (O) 118.6

CC(=O)OCF + hydrogen sulfide (S) -> CC(=O)OS + fluoromethane (CF): ΔH 22.5 kcal/mol
  broken: O-C in CC(=O)OCF 93.6, S-H in hydrogen sulfide (S) 90.9
  formed: O-S in CC(=O)OS 61.0, C-H in fluoromethane (CF) 101.0